## Calculated proton affinities (gas phase, 298.15 K, from a machine-learned potential, ±0.5 kcal/mol)

### NCN1CCCC1=O

ion formed: atom, proton affinity (kcal/mol)
NCN1CCCC1=[OH+]: O, 224.5
[NH3+]CN1CCCC1=O: N, 222.4

### NN1CC(Cl)CC1=O

NN1CC(Cl)CC1=[OH+]: O, 213.0
[NH3+]N1CC(Cl)CC1=O: N, 202.8

### NN1CC(O)CC1=O

NN1CC(O)CC1=[OH+]: O, 217.3
[NH3+]N1CC(O)CC1=O: N, 207.2
NN1CC([OH2+])CC1=O: O, 181.9

### NN1CC(S)CC1=O

NN1CC(S)CC1=[OH+]: O, 214.0
[NH3+]N1CC(S)CC1=O: N, 204.9
NN1CC([SH2+])CC1=O: S, 185.1

### NN1CCCC1=O

NN1CCCC1=[OH+]: O, 217.5
[NH3+]N1CCCC1=O: N, 207.7

### O=C1CC(Br)CN1F

[OH+]=C1CC(Br)CN1F: O, 200.0

### O=C1CC(Br)CN1O

ON1CC(Br)CC1=[OH+]: O, 206.8

### O=C1CC(Br)CN1S

[OH+]=C1CC(Br)CN1S: O, 208.9